**Enthalpies of homolysis (computed, gas phase, 298.15 K, ±0.6 kcal/mol)**

CC(=O)Oc1cccc(CCS(C)(=O)=O)c1

bond: radicals formed; enthalpy of homolysis (kcal/mol)
C-S: CC(=O)Oc1cccc(CC[S](=O)=O)c1 + methyl radical ([CH3]); 73.2
C-S: [CH2]Cc1cccc(OC(C)=O)c1 + C[S](=O)=O; 74.9
C-O: acetyl radical (C[C]=O) + CS(=O)(=O)CCc1cccc([O])c1; 78.4
C-C: [CH2]c1cccc(OC(C)=O)c1 + [CH2]S(C)(=O)=O; 83.3
C-H: CC(=O)Oc1cccc([CH]CS(C)(=O)=O)c1 + hydrogen atom ([H]); 87.9
C-C: methyl radical ([CH3]) + CS(=O)(=O)CCc1cccc(O[C]=O)c1; 94.9
C-H: [CH2]C(=O)Oc1cccc(CCS(C)(=O)=O)c1 + hydrogen atom ([H]); 98.6
C-H: CC(=O)Oc1cccc(C[CH]S(C)(=O)=O)c1 + hydrogen atom ([H]); 99.8
C-O: CC([O])=O + CS(=O)(=O)CCc1c[c]ccc1; 101.5
C-H: [CH2]S(=O)(=O)CCc1cccc(OC(C)=O)c1 + hydrogen atom ([H]); 103.8
C-C: CC(=O)Oc1c[c]ccc1 + [CH2]CS(C)(=O)=O; 104.7
C-H: CC(=O)Oc1c[c]cc(CCS(C)(=O)=O)c1 + hydrogen atom ([H]); 113.0
C-H: CC(=O)Oc1cc[c]c(CCS(C)(=O)=O)c1 + hydrogen atom ([H]); 113.2
C-H: CC(=O)Oc1[c]c(CCS(C)(=O)=O)ccc1 + hydrogen atom ([H]); 113.5
C-H: CC(=O)Oc1[c]ccc(CCS(C)(=O)=O)c1 + hydrogen atom ([H]); 115.1

C#Cc1cnccc1CO

C-O: C#Cc1cnccc1[CH2] + hydroxyl radical ([OH]); 81.6
C-H: C#Cc1cnccc1[CH]O + hydrogen atom ([H]); 82.0
C-C: C#Cc1[c]ccnc1 + [CH2]O; 101.0
O-H: C#Cc1cnccc1C[O] + hydrogen atom ([H]); 105.0
C-H: C#Cc1cn[c]cc1CO + hydrogen atom ([H]); 107.7
C-H: C#Cc1[c]nccc1CO + hydrogen atom ([H]); 108.3
C-H: C#Cc1cnc[c]c1CO + hydrogen atom ([H]); 114.1
C-H: [C]#Cc1cnccc1CO + hydrogen atom ([H]); 130.7
C-C: [C]#C + OCc1[c]cncc1; 140.7

CSC1CC(=O)N(S(C)(=O)=O)C1

C-S: C[S] + CS(=O)(=O)N1C[CH]CC1=O; 71.1
C-S: methyl radical ([CH3]) + CS(=O)(=O)N1CC([S])CC1=O; 75.3
N-S: CSC1C[N]C(=O)C1 + C[S](=O)=O; 77.0
C-S: CSC1CC(=O)N([S](=O)=O)C1 + methyl radical ([CH3]); 78.7
C-H: CS[C]1CC(=O)N(S(C)(=O)=O)C1 + hydrogen atom ([H]); 92.1
C-H: CSC1[CH]C(=O)N(S(C)(=O)=O)C1 + hydrogen atom ([H]); 93.8
C-H: [CH2]SC1CC(=O)N(S(C)(=O)=O)C1 + hydrogen atom ([H]); 94.2
C-H: CSC1[CH]N(S(C)(=O)=O)C(=O)C1 + hydrogen atom ([H]); 94.7
C-H: [CH2]S(=O)(=O)N1CC(SC)CC1=O + hydrogen atom ([H]); 104.8

N#CC(N)CB(O)O

C-C: N#C[CH]N + [CH2]B(O)O; 70.4
C-N: N#C[CH]CB(O)O + amino radical ([NH2]); 76.5
C-H: N#C[C](N)CB(O)O + hydrogen atom ([H]); 81.6
C-H: N#CC(N)[CH]B(O)O + hydrogen atom ([H]); 96.8
N-H: N#CC([NH])CB(O)O + hydrogen atom ([H]); 103.1
C-B: [CH2]C(N)C#N + O[B]O; 105.6
C-C: [C]#N + N[CH]CB(O)O; 109.8
O-H: N#CC(N)CB([O])O + hydrogen atom ([H]); 113.0
B-O: N#CC(N)C[B]O + hydroxyl radical ([OH]); 149.3

COC(=O)c1ccc2ccc(C(C)=O)nc2c1

C-O: methyl radical ([CH3]) + CC(=O)c1ccc2ccc(C([O])=O)cc2n1; 88.3
C-C: COC(=O)c1ccc2ccc([C]=O)nc2c1 + methyl radical ([CH3]); 88.9
C-C: COC(=O)c1ccc2cc[c]nc2c1 + acetyl radical (C[C]=O); 93.2
C-H: [CH2]C(=O)c1ccc2ccc(C(=O)OC)cc2n1 + hydrogen atom ([H]); 95.5
C-H: [CH2]OC(=O)c1ccc2ccc(C(C)=O)nc2c1 + hydrogen atom ([H]); 99.3
C-O: methoxy radical (C[O]) + CC(=O)c1ccc2ccc([C]=O)cc2n1; 100.9
C-C: CO[C]=O + CC(=O)c1ccc2cc[c]cc2n1; 107.6
C-H: COC(=O)c1ccc2[c]cc(C(C)=O)nc2c1 + hydrogen atom ([H]); 112.6
C-H: COC(=O)c1c[c]c2ccc(C(C)=O)nc2c1 + hydrogen atom ([H]); 113.3
C-H: COC(=O)c1[c]cc2ccc(C(C)=O)nc2c1 + hydrogen atom ([H]); 114.5
C-H: COC(=O)c1ccc2c[c]c(C(C)=O)nc2c1 + hydrogen atom ([H]); 115.2
C-H: COC(=O)c1[c]c2nc(C(C)=O)ccc2cc1 + hydrogen atom ([H]); 115.9

C=CC(CO)NC(=O)c1ccccc1

C-C: C=C[CH]NC(=O)c1ccccc1 + [CH2]O; 68.4
C-H: C=C[C](CO)NC(=O)c1ccccc1 + hydrogen atom ([H]); 79.8
C-N: C=C[CH]CO + [NH]C(=O)c1ccccc1; 83.4
C-H: C=CC([CH]O)NC(=O)c1ccccc1 + hydrogen atom ([H]); 93.5
C-C: vinyl radical ([CH]=C) + O=C(N[CH]CO)c1ccccc1; 93.9
C-N: C=CC([NH])CO + O=[C]c1ccccc1; 97.0
C-O: [CH2]C(C=C)NC(=O)c1ccccc1 + hydroxyl radical ([OH]); 97.0
C-C: C=CC(CO)N[C]=O + phenyl radical ([c]1ccccc1); 101.4
N-H: C=CC(CO)[N]C(=O)c1ccccc1 + hydrogen atom ([H]); 106.0
O-H: C=CC(C[O])NC(=O)c1ccccc1 + hydrogen atom ([H]); 106.2
C-H: C=[C]C(CO)NC(=O)c1ccccc1 + hydrogen atom ([H]); 108.8
C-H: [CH]=CC(CO)NC(=O)c1ccccc1 + hydrogen atom ([H]); 110.4
C-H: C=CC(CO)NC(=O)c1[c]cccc1 + hydrogen atom ([H]); 110.9
C-H: C=CC(CO)NC(=O)c1c[c]ccc1 + hydrogen atom ([H]); 112.8
C-H: C=CC(CO)NC(=O)c1cc[c]cc1 + hydrogen atom ([H]); 112.8